Computed conformers (isolated molecules, atoms numbered as in the SMILES, hydrogens last, ±0.4 kJ/mol):

**C[Si](C)(C)c1cnc(CO[C@]2([Si](C)(C)CC(=O)O)C[C@@H]2[N+](=O)[O-])s1**

conformer: shape, relative energy (kJ/mol)
- 1: C1-Si2-C5-C6 149°; N7-C8-C9-O10 -77°; C8-C9-O10-C11 -66°; C9-O10-C11-Si12 115°; O10-C11-Si12-C13 142°, 0.0
- 2: C1-Si2-C5-C6 7°; N7-C8-C9-O10 -104°; C8-C9-O10-C11 65°; C9-O10-C11-Si12 70°; O10-C11-Si12-C13 150°, 1.6
- 3: C1-Si2-C5-C6 -113°; N7-C8-C9-O10 -172°; C8-C9-O10-C11 127°; C9-O10-C11-Si12 -78°; O10-C11-Si12-C13 54°, 2.8
- 4: C1-Si2-C5-C6 118°; N7-C8-C9-O10 -101°; C8-C9-O10-C11 62°; C9-O10-C11-Si12 77°; O10-C11-Si12-C13 -59°, 3.9
- 5: C1-Si2-C5-C6 7°; N7-C8-C9-O10 -141°; C8-C9-O10-C11 -169°; C9-O10-C11-Si12 -65°; O10-C11-Si12-C13 -158°, 5.2

**C[Si](C)(C)c1cnc(NC(=O)[C@]2(Br)C[C@@H]2O)c(N)c1**

- 1: C1-Si2-C5-C6 -118°; N7-C8-N9-C10 -135°; C8-N9-C10-O11 -8°; N9-C10-C12-Br13 1°; C14-C15-O16-H34 -43°; hydrogen bond O16-H···O11 1.89 Å; hydrogen bond N18-H···O11 1.92 Å, 0.0
- 2: C1-Si2-C5-C6 19°; N7-C8-N9-C10 -135°; C8-N9-C10-O11 -7°; N9-C10-C12-Br13 1°; C14-C15-O16-H34 -42°; hydrogen bond O16-H···O11 1.90 Å; hydrogen bond N18-H···O11 1.91 Å, 0.4
- 3: C1-Si2-C5-C6 -12°; N7-C8-N9-C10 -49°; C8-N9-C10-O11 164°; N9-C10-C12-Br13 -57°; C14-C15-O16-H34 -137°; hydrogen bond O16-H···N7 1.95 Å, 11.5
- 4: C1-Si2-C5-C6 -94°; N7-C8-N9-C10 -47°; C8-N9-C10-O11 164°; N9-C10-C12-Br13 -57°; C14-C15-O16-H34 -137°; hydrogen bond O16-H···N7 1.95 Å, 11.8
- 5: C1-Si2-C5-C6 -16°; N7-C8-N9-C10 137°; C8-N9-C10-O11 6°; N9-C10-C12-Br13 -89°; C14-C15-O16-H34 73°; hydrogen bond N18-H···O11 1.89 Å, 26.7